Calculated reaction enthalpies from bond strengths (isolated molecules, 298.15 K, bond dissociation enthalpies in kJ/mol, machine-learned potential, ±2 kJ/mol)

CC#CCC(N)=C=O + CCl → C + CC#CC(Cl)C(N)=C=O; broken H-C in CC#CCC(N)=C=O 303, C-Cl in CCl 350; formed H-C in C 438, C-Cl in CC#CC(Cl)C(N)=C=O 238; ΔH 653 - 676 = -23 kJ/mol